Calculated enthalpies of homolysis (gas phase, 298.15 K, machine-learned potential, ±0.5 kcal/mol):

CC(=O)CC1C=C([Si](C)(C)C)C1

| bond | radicals formed | enthalpy of homolysis (kcal/mol) |
| --- | --- | --- |
| C-C | methyl radical, [CH3] + C[Si](C)(C)C1=CC(C[C]=O)C1 | 84.2 |
| C-C | acetyl radical, C[C]=O + [CH2]C1C=C([Si](C)(C)C)C1 | 83.3 |
| C-C | [CH2]C(C)=O + C[Si](C)(C)C1=C[CH]C1 | 74.1 |
| C-Si | CC(=O)CC1C=[C]C1 + C[Si](C)C | 103.8 |
| C-Si | CC(=O)CC1C=C([Si](C)C)C1 + methyl radical, [CH3] | 91.2 |
| C-H | [CH2]C(=O)CC1C=C([Si](C)(C)C)C1 + hydrogen atom, [H] | 96.4 |
| C-H | CC(=O)[CH]C1C=C([Si](C)(C)C)C1 + hydrogen atom, [H] | 91.5 |
| C-H | CC(=O)C[C]1C=C([Si](C)(C)C)C1 + hydrogen atom, [H] | 88.3 |
| C-H | CC(=O)CC1[C]=C([Si](C)(C)C)C1 + hydrogen atom, [H] | 109.5 |
| C-H | [CH2][Si](C)(C)C1=CC(CC(C)=O)C1 + hydrogen atom, [H] | 101.4 |
| C-H | CC(=O)CC1[CH]C([Si](C)(C)C)=C1 + hydrogen atom, [H] | 91.8 |

NS(=O)(=O)C1(C=O)CCCCC1

| bond | radicals formed | enthalpy of homolysis (kcal/mol) |
| --- | --- | --- |
| N-S | amino radical, [NH2] + O=CC1([S](=O)=O)CCCCC1 | 77.7 |
| C-S | N[S](=O)=O + O=C[C]1CCCCC1 | 61.3 |
| C-C | NS(=O)(=O)[C]1CCCCC1 + formyl radical, [CH]=O | 79.5 |
| N-H | [NH]S(=O)(=O)C1(C=O)CCCCC1 + hydrogen atom, [H] | 107.2 |
| C-H | NS(=O)(=O)C1([C]=O)CCCCC1 + hydrogen atom, [H] | 90.9 |
| C-H | NS(=O)(=O)C1(C=O)[CH]CCCC1 + hydrogen atom, [H] | 99.0 |
| C-H | NS(=O)(=O)C1(C=O)C[CH]CCC1 + hydrogen atom, [H] | 98.9 |
| C-H | NS(=O)(=O)C1(C=O)CC[CH]CC1 + hydrogen atom, [H] | 99.6 |

N#CCCCCC(N)=O

| bond | radicals formed | enthalpy of homolysis (kcal/mol) |
| --- | --- | --- |
| C-C | [C]#N + [CH2]CCCC(N)=O | 122.9 |
| C-C | [CH2]C#N + [CH2]CCC(N)=O | 85.2 |
| C-C | [CH2]CC#N + [CH2]CC(N)=O | 92.5 |
| C-C | [CH2]CCC#N + [CH2]C(N)=O | 88.1 |
| C-C | [CH2]CCCC#N + N[C]=O | 88.7 |
| C-N | N#CCCCC[C]=O + amino radical, [NH2] | 100.0 |
| C-H | N#C[CH]CCCC(N)=O + hydrogen atom, [H] | 92.4 |
| C-H | N#CC[CH]CCC(N)=O + hydrogen atom, [H] | 99.8 |
| C-H | N#CCC[CH]CC(N)=O + hydrogen atom, [H] | 100.1 |
| C-H | N#CCCC[CH]C(N)=O + hydrogen atom, [H] | 94.4 |
| N-H | N#CCCCCC([NH])=O + hydrogen atom, [H] | 113.8 |

OCc1nnc(O)s1

| bond | radicals formed | enthalpy of homolysis (kcal/mol) |
| --- | --- | --- |
| C-O | hydroxyl radical, [OH] + [CH2]c1nnc(O)s1 | 81.3 |
| C-C | [CH2]O + Oc1nn[c]s1 | 101.9 |
| C-O | OCc1nn[c]s1 + hydroxyl radical, [OH] | 114.5 |
| O-H | [O]Cc1nnc(O)s1 + hydrogen atom, [H] | 106.2 |
| C-H | O[CH]c1nnc(O)s1 + hydrogen atom, [H] | 80.4 |
| O-H | [O]c1nnc(CO)s1 + hydrogen atom, [H] | 84.8 |

CSCC(=O)OCC(C)=O

| bond | radicals formed | enthalpy of homolysis (kcal/mol) |
| --- | --- | --- |
| C-S | methyl radical, [CH3] + CC(=O)COC(=O)C[S] | 75.3 |
| C-S | C[S] + [CH2]C(=O)OCC(C)=O | 68.6 |
| C-C | [CH2]SC + CC(=O)CO[C]=O | 86.6 |
| C-O | CSC[C]=O + CC(=O)C[O] | 98.8 |
| C-O | CSCC([O])=O + [CH2]C(C)=O | 79.5 |
| C-C | [CH2]OC(=O)CSC + acetyl radical, C[C]=O | 81.9 |
| C-C | CSCC(=O)OC[C]=O + methyl radical, [CH3] | 85.6 |
| C-H | [CH2]SCC(=O)OCC(C)=O + hydrogen atom, [H] | 94.5 |
| C-H | CS[CH]C(=O)OCC(C)=O + hydrogen atom, [H] | 87.1 |
| C-H | CSCC(=O)O[CH]C(C)=O + hydrogen atom, [H] | 91.4 |
| C-H | [CH2]C(=O)COC(=O)CSC + hydrogen atom, [H] | 96.8 |

C=CCc1nccc(Br)n1

| bond | radicals formed | enthalpy of homolysis (kcal/mol) |
| --- | --- | --- |
| C-C | vinyl radical, [CH]=C + [CH2]c1nccc(Br)n1 | 90.6 |
| C-C | allyl radical, [CH2]C=C + Brc1ccn[c]n1 | 88.1 |
| C-Br | C=CCc1n[c]ccn1 + bromine atom, [Br] | 76.6 |
| C-H | [CH]=CCc1nccc(Br)n1 + hydrogen atom, [H] | 111.4 |
| C-H | C=[C]Cc1nccc(Br)n1 + hydrogen atom, [H] | 108.8 |
| C-H | C=C[CH]c1nccc(Br)n1 + hydrogen atom, [H] | 78.2 |
| C-H | C=CCc1n[c]cc(Br)n1 + hydrogen atom, [H] | 107.1 |
| C-H | C=CCc1nc[c]c(Br)n1 + hydrogen atom, [H] | 115.8 |